Calculated electron affinities of radicals (gas phase, 298.15 K, machine-learned potential, ±0.02 eV):

| radical | anion | electron affinity (eV) |
| --- | --- | --- |
| [CH2]C(=O)OC1CCCCN1 | [CH2-]C(=O)OC1CCCCN1 | 1.895 |